Electron affinities of radicals (computed, isolated molecules, 298.15 K, from a machine-learned potential, ±0.5 kcal/mol):

radical: anion, electron affinity (kcal/mol)
- NC[N]C(=O)NCC(N)=O: NC[N-]C(=O)NCC(N)=O, 70.7
- NCNC(=O)[N]CC(N)=O: NCNC(=O)[N-]CC(N)=O, 70.5
- NCNC(=O)N[CH]C(N)=O: NCNC(=O)N[CH-]C(N)=O, 39.3
- [NH]C(=O)CNC(=O)NCN: [NH-]C(=O)CNC(=O)NCN, 82.6